Computed bond strengths (isolated molecules, 298.15 K, some bonds left out, ±0.5 kcal/mol)

CC#CCC(N)(C#N)CCl:

| bond | radicals formed | bond dissociation enthalpy (kcal/mol) |
| --- | --- | --- |
| C-C | [CH3] + [C]#CCC(N)(C#N)CCl | 126.8 |
| C-C | [C]#CC + [CH2]C(N)(C#N)CCl | 125.7 |
| C-C | CC#CC[C](N)CCl + [C]#N | 106.8 |
| N-H | CC#CCC([NH])(C#N)CCl + [H] | 104.0 |
| C-H | CC#CCC(N)(C#N)[CH]Cl + [H] | 99.1 |
| C-H | [CH2]C#CCC(N)(C#N)CCl + [H] | 91.6 |
| C-H | CC#C[CH]C(N)(C#N)CCl + [H] | 90.8 |
| C-Cl | [CH2]C(N)(C#N)CC#CC + [Cl] | 84.7 |
| C-N | CC#CC[C](C#N)CCl + [NH2] | 79.2 |
| C-C | CC#CC[C](N)C#N + [CH2]Cl | 72.0 |
| C-C | [CH2]C#CC + N#C[C](N)CCl | 61.9 |

OCc1ccc2ccc(C3CC3)nc2c1:

| bond | radicals formed | bond dissociation enthalpy (kcal/mol) |
| --- | --- | --- |
| C-H | OCc1[c]c2nc(C3CC3)ccc2cc1 + [H] | 114.8 |
| C-H | OCc1[c]cc2ccc(C3CC3)nc2c1 + [H] | 113.8 |
| C-H | OCc1ccc2c[c]c(C3CC3)nc2c1 + [H] | 113.0 |
| C-H | OCc1c[c]c2ccc(C3CC3)nc2c1 + [H] | 112.6 |
| C-H | OCc1ccc2[c]cc(C3CC3)nc2c1 + [H] | 112.3 |
| C-H | OCc1ccc2ccc(C3[CH]C3)nc2c1 + [H] | 110.4 |
| C-C | OCc1ccc2cc[c]nc2c1 + [CH]1CC1 | 110.2 |
| O-H | [O]Cc1ccc2ccc(C3CC3)nc2c1 + [H] | 105.5 |
| C-H | OCc1ccc2ccc([C]3CC3)nc2c1 + [H] | 100.8 |
| C-C | [CH2]O + [c]1ccc2ccc(C3CC3)nc2c1 | 99.6 |
| C-H | O[CH]c1ccc2ccc(C3CC3)nc2c1 + [H] | 82.7 |
| C-O | [OH] + [CH2]c1ccc2ccc(C3CC3)nc2c1 | 80.9 |

C=Cc1nccnc1NC(=O)C1CC2NCCCC2S1:

| bond | radicals formed | bond dissociation enthalpy (kcal/mol) |
| --- | --- | --- |
| C-H | [CH]=Cc1nccnc1NC(=O)C1CC2NCCCC2S1 + [H] | 113.1 |
| C-C | [CH]=C + O=C(Nc1[c]nccn1)C1CC2NCCCC2S1 | 111.7 |
| C-H | C=Cc1nc[c]nc1NC(=O)C1CC2NCCCC2S1 + [H] | 108.6 |
| C-H | C=Cc1n[c]cnc1NC(=O)C1CC2NCCCC2S1 + [H] | 107.9 |
| C-N | C=Cc1[c]nccn1 + [NH]C(=O)C1CC2NCCCC2S1 | 107.5 |
| C-H | C=[C]c1nccnc1NC(=O)C1CC2NCCCC2S1 + [H] | 104.2 |
| C-H | C=Cc1nccnc1NC(=O)C1[CH]C2NCCCC2S1 + [H] | 101.2 |
| C-H | C=Cc1nccnc1NC(=O)C1CC2NC[CH]CC2S1 + [H] | 100.1 |
| N-H | C=Cc1nccnc1[N]C(=O)C1CC2NCCCC2S1 + [H] | 99.0 |
| C-H | C=Cc1nccnc1NC(=O)C1CC2NCC[CH]C2S1 + [H] | 97.0 |
| N-H | C=Cc1nccnc1NC(=O)C1CC2[N]CCCC2S1 + [H] | 94.1 |
| C-H | C=Cc1nccnc1NC(=O)C1CC2NCCC[C]2S1 + [H] | 92.1 |
| C-H | C=Cc1nccnc1NC(=O)C1CC2N[CH]CCC2S1 + [H] | 89.3 |
| C-H | C=Cc1nccnc1NC(=O)C1C[C]2NCCCC2S1 + [H] | 87.9 |
| C-N | C=Cc1nccnc1[NH] + O=[C]C1CC2NCCCC2S1 | 84.4 |
| C-H | C=Cc1nccnc1NC(=O)[C]1CC2NCCCC2S1 + [H] | 83.6 |
| C-C | C=Cc1nccnc1N[C]=O + [CH]1CC2NCCCC2S1 | 80.4 |

Oc1ccc(Cl)o1:

| bond | radicals formed | bond dissociation enthalpy (kcal/mol) |
| --- | --- | --- |
| C-H | Oc1c[c]c(Cl)o1 + [H] | 120.9 |
| C-O | [OH] + Clc1cc[c]o1 | 118.0 |
| O-H | [O]c1ccc(Cl)o1 + [H] | 65.4 |

CC(C#N)C=O:

| bond | radicals formed | bond dissociation enthalpy (kcal/mol) |
| --- | --- | --- |
| C-C | C[CH]C=O + [C]#N | 106.7 |
| C-H | [CH2]C(C#N)C=O + [H] | 103.4 |
| C-H | CC([C]=O)C#N + [H] | 91.2 |
| C-H | C[C](C#N)C=O + [H] | 83.7 |
| C-C | [CH3] + N#C[CH]C=O | 78.1 |
| C-C | C[CH]C#N + [CH]=O | 72.1 |

OCCC1CCC1F:

| bond | radicals formed | bond dissociation enthalpy (kcal/mol) |
| --- | --- | --- |
| C-F | OCCC1[CH]CC1 + [F] | 119.1 |
| O-H | [O]CCC1CCC1F + [H] | 106.5 |
| C-H | OCCC1C[CH]C1F + [H] | 102.0 |
| C-H | OCCC1[CH]CC1F + [H] | 101.5 |
| C-H | OCCC1CC[C]1F + [H] | 100.9 |
| C-H | OC[CH]C1CCC1F + [H] | 99.8 |
| C-H | OCC[C]1CCC1F + [H] | 98.7 |
| C-O | [OH] + [CH2]CC1CCC1F | 95.6 |
| C-H | O[CH]CC1CCC1F + [H] | 95.3 |
| C-C | [CH2]CO + FC1[CH]CC1 | 93.3 |
| C-C | [CH2]O + [CH2]C1CCC1F | 87.2 |

C#Cc1cnccc1C=C:

| bond | radicals formed | bond dissociation enthalpy (kcal/mol) |
| --- | --- | --- |
| C-C | [C]#C + C=Cc1[c]cncc1 | 139.6 |
| C-H | [C]#Cc1cnccc1C=C + [H] | 130.8 |
| C-C | C#Cc1[c]ccnc1 + [CH]=C | 117.0 |
| C-H | C#Cc1cnc[c]c1C=C + [H] | 112.7 |
| C-H | [CH]=Cc1ccncc1C#C + [H] | 112.1 |
| C-H | C#Cc1[c]nccc1C=C + [H] | 108.3 |
| C-H | C#Cc1cn[c]cc1C=C + [H] | 108.0 |
| C-H | C#Cc1cnccc1[C]=C + [H] | 103.0 |